**Calculated acidities of CN(C)C(=O)CC1CCC1 (isolated molecules, 298.15 K, machine-learned potential, ±0.5 kcal/mol)**

| ion formed | atom | deprotonation enthalpy (kcal/mol) |
| --- | --- | --- |
| CN(C)C(=O)[CH-]C1CCC1 | C | 371.9 |